## Enthalpies of isomers, calculated (gas phase, 298.15 K)

### C8H8O3 (±0.5 kcal/mol)

isomer: ΔH relative to the lowest isomer listed (kcal/mol)
- COC(=O)c1cccc(O)c1: 5.7
- O=C(O)c1cocc1C1CC1: 33.3
- C=Cc1cocc1C(=O)OC: 36.5
- O=C(O)c1ccccc1CO: 0.0
- COc1ccccc1C(=O)O: 9.0
- CC(=O)c1ccc(C(C)=O)o1: 23.3
- COc1cccc(C(=O)O)c1: 6.1
- CC(=O)c1cocc1C(C)=O: 28.8
- CC(=O)Oc1ccccc1O: 5.4
- COC(=O)c1ccccc1O: 0.0
- C=Cc1cocc1OC(C)=O: 38.5
- C=Cc1ccc(C(=O)OC)o1: 33.2

### C8H12OS (±0.2 kcal/mol)

- C=CC[C@H]1C=C([S@](C)=O)C1: 0.0
- C=CC[C@H]1C=C([S@@](C)=O)C1: 0.0

### C9H17BBrN5O3SSi (±0.3 kcal/mol)

- COB(O)/C(=C\[Si](C)(C)CBr)c1nnn(/C(=N/O)SC)n1: 3.0
- COB(O)/C(=C\[Si](C)(C)CBr)c1nnn(/C(=N\O)SC)n1: 3.0
- COB(O)/C(=C/[Si](C)(C)CBr)c1nnn(/C(=N/O)SC)n1: 0.0
- COB(O)/C(=C/[Si](C)(C)CBr)c1nnn(/C(=N\O)SC)n1: 5.3

### C16H18S (±0.3 kcal/mol)

- Cc1ccc([C@H]2CC[C@@H](c3cccs3)C2)cc1: 0.0
- Cc1ccc([C@H]2CC[C@H](c3cccs3)C2)cc1: 0.0